**Torsional energies, calculated (gas phase, the rest relaxed at each angle, atoms numbered as in the SMILES, hydrogens last, machine-learned potential, ±0.4 kJ/mol)**

**C=C[SiH2]C**

C1-C2-Si3-C4 angle (degrees): energy (kJ/mol)
-150: 3
-120: 0
-90: 3
-60: 6
-30: 3
0: 0
30: 3
60: 6
90: 3
120: 0
150: 3
180: 7

**CCc1cccs1**

C1-C2-C3-C4 angle (degrees): energy (kJ/mol)
-150: 2
-120: 0
-90: 1
-60: 2
-30: 2
0: 1
30: 2
60: 2
90: 1
120: 0
150: 2
180: 4

**N#CC[C@@H](C#N)C[SiH3]**

C3-C4-C7-Si8 angle (degrees): energy (kJ/mol)
-150: 7
-120: 15
-90: 7
-60: 2
-30: 10
0: 23
30: 14
60: 7
90: 10
120: 12
150: 5
180: 0

**N#Cc1ccc([C@@H]2C(=O)NC(=O)[C@@H]2Cl)cc1**

C5-C6-C7-C8 angle (degrees): energy (kJ/mol)
-150: 0
-120: 5
-90: 17
-60: 14
-30: 6
0: 3
30: 0
60: 5
90: 18
120: 15
150: 7
180: 3